# Electron affinities of radicals, calculated (gas phase, 298.15 K, ±0.6 kcal/mol)

radical	anion	electron affinity (kcal/mol)
O=C([CH]c1ccncc1)C(=O)CC(F)(F)F	O=C([CH-]c1ccncc1)C(=O)CC(F)(F)F	74.9
O=C([CH]C(F)(F)F)C(=O)Cc1ccncc1	O=C([CH-]C(F)(F)F)C(=O)Cc1ccncc1	80.3